## Electron affinities of radicals, calculated (gas phase, 298.15 K, from a machine-learned potential, ±2 kJ/mol)

radical: anion, electron affinity (kJ/mol)
- C=Cc1cccc2c1[N]C(CC)=C2: C=Cc1cccc2cc(CC)[n-]c12, 245.4
- C=Cc1cccc2c1[N]C(CN)=C2: C=Cc1cccc2cc(CN)[n-]c12, 254.8
- C=Cc1cccc2cc(C[O])[nH]c12: C=Cc1cccc2cc(C[O-])[nH]c12, 259.1
- C=Cc1cccc2c1[N]C(CO)=C2: C=Cc1cccc2cc(CO)[n-]c12, 272.6
- C=Cc1cccc2c1[N]C(C=O)=C2: C=Cc1cccc2cc(C=O)[n-]c12, 292.3